# Electron affinities of radicals (calculated, isolated molecules, 298.15 K, from a machine-learned potential, ±2 kJ/mol)

radical: anion, electron affinity (kJ/mol)
[O]c1ccc2cc(O)oc2c1: [O-]c1ccc2cc(O)oc2c1, 201.1
[O]c1cc2ccc(O)cc2o1: [O-]c1cc2ccc(O)cc2o1, 211.0
Oc1ccc2cc([S])oc2c1: Oc1ccc2cc([S-])oc2c1, 236.0
[O]c1ccc2ccoc2c1: [O-]c1ccc2ccoc2c1, 216.5
[S]c1cc2ccc(-c3ccccc3)cc2o1: [S-]c1cc2ccc(-c3ccccc3)cc2o1, 254.3
[S]c1cc2ccc(Br)cc2o1: [S-]c1cc2ccc(Br)cc2o1, 266.4
[S]c1cc2ccc(C3CC3)cc2o1: [S-]c1cc2ccc(C3CC3)cc2o1, 239.1
[S]c1cc2ccc(Cc3ccccc3)cc2o1: [S-]c1cc2ccc(Cc3ccccc3)cc2o1, 247.0